## Calculated enthalpies of homolysis (isolated molecules, 298.15 K, some bonds left out, machine-learned potential, ±0.6 kcal/mol)

### NCC1(Cl)CCSC1

bond,radicals formed,enthalpy of homolysis (kcal/mol)
C-N,[NH2] (amino radical) + [CH2]C1(Cl)CCSC1,86.8
C-C,[CH2]N + Cl[C]1CCSC1,81.6
C-Cl,NC[C]1CCSC1 + [Cl] (chlorine atom),85.1
N-H,[NH]CC1(Cl)CCSC1 + [H] (hydrogen atom),100.2
C-H,N[CH]C1(Cl)CCSC1 + [H] (hydrogen atom),90.7
C-H,NCC1(Cl)[CH]CSC1 + [H] (hydrogen atom),98.1
C-H,NCC1(Cl)C[CH]SC1 + [H] (hydrogen atom),91.2
C-H,NCC1(Cl)[CH]SCC1 + [H] (hydrogen atom),88.6

### NCC12CCC(NS(=O)(=O)c3cncnc3)C1CC2

bond,radicals formed,enthalpy of homolysis (kcal/mol)
C-N,[NH2] (amino radical) + [CH2]C12CCC(NS(=O)(=O)c3cncnc3)C1CC2,88.0
C-C,[CH2]N + O=S(=O)(NC1CC[C]2CCC21)c1cncnc1,90.3
C-N,NCC12CC[CH]C1CC2 + [NH]S(=O)(=O)c1cncnc1,94.2
N-S,[NH]C1CCC2(CN)CCC12 + O=[S](=O)c1cncnc1,79.9
C-S,NCC12CCC(N[S](=O)=O)C1CC2 + [c]1cncnc1,83.9
N-H,[NH]CC12CCC(NS(=O)(=O)c3cncnc3)C1CC2 + [H] (hydrogen atom),98.9
C-H,N[CH]C12CCC(NS(=O)(=O)c3cncnc3)C1CC2 + [H] (hydrogen atom),93.8
C-H,NCC12[CH]CC(NS(=O)(=O)c3cncnc3)C1CC2 + [H] (hydrogen atom),97.0
C-H,NCC12C[CH]C(NS(=O)(=O)c3cncnc3)C1CC2 + [H] (hydrogen atom),99.5
C-H,NCC12CC[C](NS(=O)(=O)c3cncnc3)C1CC2 + [H] (hydrogen atom),96.8
N-H,NCC12CCC([N]S(=O)(=O)c3cncnc3)C1CC2 + [H] (hydrogen atom),104.0
C-H,NCC12CCC(NS(=O)(=O)c3[c]ncnc3)C1CC2 + [H] (hydrogen atom),107.3
C-H,NCC12CCC(NS(=O)(=O)c3cn[c]nc3)C1CC2 + [H] (hydrogen atom),109.2
C-H,NCC12CC[C]1C(NS(=O)(=O)c1cncnc1)CC2 + [H] (hydrogen atom),102.4
C-H,NCC12C[CH]C1C(NS(=O)(=O)c1cncnc1)CC2 + [H] (hydrogen atom),99.2
C-H,NCC12[CH]CC1C(NS(=O)(=O)c1cncnc1)CC2 + [H] (hydrogen atom),99.9

### NCC12CCC1SCS2

bond,radicals formed,enthalpy of homolysis (kcal/mol)
C-N,[NH2] (amino radical) + [CH2]C12CCC1SCS2,85.7
C-C,[CH2]N + C1S[C]2CCC2S1,81.1
N-H,[NH]CC12CCC1SCS2 + [H] (hydrogen atom),100.8
C-H,N[CH]C12CCC1SCS2 + [H] (hydrogen atom),89.5
C-H,NCC12[CH]CC1SCS2 + [H] (hydrogen atom),99.5
C-H,NCC12C[CH]C1SCS2 + [H] (hydrogen atom),99.0
C-H,NCC12CC[C]1SCS2 + [H] (hydrogen atom),95.3
C-H,NCC12CCC1S[CH]S2 + [H] (hydrogen atom),87.2

### NCC12CCCC1OC2

bond,radicals formed,enthalpy of homolysis (kcal/mol)
C-N,[NH2] (amino radical) + [CH2]C12CCCC1OC2,84.1
C-C,[CH2]N + C1C[C]2COC2C1,88.8
N-H,[NH]CC12CCCC1OC2 + [H] (hydrogen atom),99.2
C-H,N[CH]C12CCCC1OC2 + [H] (hydrogen atom),91.6
C-H,NCC12[CH]CCC1OC2 + [H] (hydrogen atom),98.8
C-H,NCC12C[CH]CC1OC2 + [H] (hydrogen atom),99.2
C-H,NCC12CC[CH]C1OC2 + [H] (hydrogen atom),99.7
C-H,NCC12CCC[C]1OC2 + [H] (hydrogen atom),99.3
C-H,NCC12[CH]OC1CCC2 + [H] (hydrogen atom),94.8

### NCC12CCCCC1(NN)C([N+](=O)[O-])CC2

bond,radicals formed,enthalpy of homolysis (kcal/mol)
C-N,[NH2] (amino radical) + [CH2]C12CCCCC1(NN)C([N+](=O)[O-])CC2,83.1
C-C,[CH2]N + NNC12CCCC[C]1CCC2[N+](=O)[O-],74.5
C-N,NCC12CCCC[C]1C([N+](=O)[O-])CC2 + [NH]N,59.7
N-N,[NH]C12CCCCC1(CN)CCC2[N+](=O)[O-] + [NH2] (amino radical),61.4
N-H,[NH]CC12CCCCC1(NN)C([N+](=O)[O-])CC2 + [H] (hydrogen atom),94.4
C-H,N[CH]C12CCCCC1(NN)C([N+](=O)[O-])CC2 + [H] (hydrogen atom),89.2
C-H,NCC12[CH]CCCC1(NN)C([N+](=O)[O-])CC2 + [H] (hydrogen atom),93.3
C-H,NCC12C[CH]CCC1(NN)C([N+](=O)[O-])CC2 + [H] (hydrogen atom),93.4
C-H,NCC12CC[CH]CC1(NN)C([N+](=O)[O-])CC2 + [H] (hydrogen atom),96.4
C-H,NCC12CCC[CH]C1(NN)C([N+](=O)[O-])CC2 + [H] (hydrogen atom),97.4
N-H,NCC12CCCCC1([N]N)C([N+](=O)[O-])CC2 + [H] (hydrogen atom),77.9
N-H,[NH]NC12CCCCC1(CN)CCC2[N+](=O)[O-] + [H] (hydrogen atom),80.1
C-H,NCC12CCCCC1(NN)[C]([N+](=O)[O-])CC2 + [H] (hydrogen atom),88.7
C-H,NCC12C[CH]C([N+](=O)[O-])C1(NN)CCCC2 + [H] (hydrogen atom),97.4
C-H,NCC12[CH]CC([N+](=O)[O-])C1(NN)CCCC2 + [H] (hydrogen atom),96.4

### NCC12CNCOC1CC(C(=O)Nc1cccc3c1CCCS3)S2

bond,radicals formed,enthalpy of homolysis (kcal/mol)
C-N,[NH2] (amino radical) + [CH2]C12CNCOC1CC(C(=O)Nc1cccc3c1CCCS3)S2,84.3
C-C,[CH2]N + O=C(Nc1cccc2c1CCCS2)C1CC2OCNC[C]2S1,77.1
C-C,NCC12CNCOC1C[CH]S2 + O=[C]Nc1cccc2c1CCCS2,80.5
C-N,NCC12CNCOC1CC([C]=O)S2 + [NH]c1cccc2c1CCCS2,83.3
C-N,[NH]C(=O)C1CC2OCNCC2(CN)S1 + [c]1cccc2c1CCCS2,109.4
N-H,[NH]CC12CNCOC1CC(C(=O)Nc1cccc3c1CCCS3)S2 + [H] (hydrogen atom),98.5
C-H,N[CH]C12CNCOC1CC(C(=O)Nc1cccc3c1CCCS3)S2 + [H] (hydrogen atom),93.0
C-H,NCC12[CH]NCOC1CC(C(=O)Nc1cccc3c1CCCS3)S2 + [H] (hydrogen atom),90.0
N-H,NCC12C[N]COC1CC(C(=O)Nc1cccc3c1CCCS3)S2 + [H] (hydrogen atom),96.8
C-H,NCC12CN[CH]OC1CC(C(=O)Nc1cccc3c1CCCS3)S2 + [H] (hydrogen atom),93.4
C-H,NCC12CNCO[C]1CC(C(=O)Nc1cccc3c1CCCS3)S2 + [H] (hydrogen atom),94.3
C-H,NCC12CNCOC1[CH]C(C(=O)Nc1cccc3c1CCCS3)S2 + [H] (hydrogen atom),100.9
C-H,NCC12CNCOC1C[C](C(=O)Nc1cccc3c1CCCS3)S2 + [H] (hydrogen atom),85.8
N-H,NCC12CNCOC1CC(C(=O)[N]c1cccc3c1CCCS3)S2 + [H] (hydrogen atom),95.0
C-H,NCC12CNCOC1CC(C(=O)Nc1[c]ccc3c1CCCS3)S2 + [H] (hydrogen atom),114.1
C-H,NCC12CNCOC1CC(C(=O)Nc1c[c]cc3c1CCCS3)S2 + [H] (hydrogen atom),113.1
C-H,NCC12CNCOC1CC(C(=O)Nc1cc[c]c3c1CCCS3)S2 + [H] (hydrogen atom),113.3
C-H,NCC12CNCOC1CC(C(=O)Nc1cccc3c1[CH]CCS3)S2 + [H] (hydrogen atom),85.5
C-H,NCC12CNCOC1CC(C(=O)Nc1cccc3c1C[CH]CS3)S2 + [H] (hydrogen atom),98.4
C-H,NCC12CNCOC1CC(C(=O)Nc1cccc3c1CC[CH]S3)S2 + [H] (hydrogen atom),89.8